Electron affinities of radicals, calculated (isolated molecules, 298.15 K, from a machine-learned potential, ±0.4 kcal/mol)

{"radical": "CC(O[O])C(C)(C)C", "anion": "CC(O[O-])C(C)(C)C", "electron_affinity_kcal_per_mol": 30.0}
{"radical": "CC(N)O[O]", "anion": "CC(N)O[O-]", "electron_affinity_kcal_per_mol": 32.6}
{"radical": "CC(O[O])C1CO1", "anion": "CC(O[O-])C1CO1", "electron_affinity_kcal_per_mol": 34.7}
{"radical": "CC([NH])OO", "anion": "CC([NH-])OO", "electron_affinity_kcal_per_mol": 44.2}
{"radical": "CC(O[O])C(N)=O", "anion": "CC(O[O-])C(N)=O", "electron_affinity_kcal_per_mol": 51.7}
{"radical": "CC(OO)C([NH])=O", "anion": "CC(OO)C([NH-])=O", "electron_affinity_kcal_per_mol": 81.1}